Reaction thermochemistry, calculated (gas phase, 298.15 K, from a machine-learned potential, ±3 kJ/mol)

{"reaction": "Cc1cn(C)nc1NCCl + hydrogen chloride, Cl ⇌ CNc1nn(C)cc1C + chlorine, ClCl", "type": "reverse of the chlorination of a saturated carbon", "delta_h_kj_per_mol": 134.4}
{"reaction": "CNc1nn(C)cc1CCl + hydrogen chloride, Cl ⇌ CNc1nn(C)cc1C + chlorine, ClCl", "type": "reverse of the chlorination of a saturated carbon", "delta_h_kj_per_mol": 123.6}
{"reaction": "CNc1nn(C)c([N+](=O)[O-])c1C + water, O ⇌ CNc1nn(C)cc1C + nitric acid, O[N+](=O)[O-]", "type": "reverse of the nitration of the aromatic ring with nitric acid", "delta_h_kj_per_mol": 112.8}
{"reaction": "ClCNc1nn[nH]n1 + hydrogen chloride, Cl ⇌ CNc1nn[nH]n1 + chlorine, ClCl", "type": "reverse of the chlorination of a saturated carbon", "delta_h_kj_per_mol": 129.4}
{"reaction": "Fc1nnc(NCCl)o1 + hydrogen chloride, Cl ⇌ CNc1nnc(F)o1 + chlorine, ClCl", "type": "reverse of the chlorination of a saturated carbon", "delta_h_kj_per_mol": 121.7}